Length of the C:C bond by substituent, calculated (gas phase):

substituent: molecule; length of the C:C bond (Å)
- methoxy: COc1nc(CO)cs1; 1.355
- dimethylamino: CN(C)c1nc(CO)cs1; 1.355
- amino: Nc1nc(CO)cs1; 1.355
- hydroxy: OCc1csc(O)n1; 1.356
- methylthio: CSc1nc(CO)cs1; 1.357
- acetamido: CC(=O)Nc1nc(CO)cs1; 1.357
- fluoro: OCc1csc(F)n1; 1.358
- mercapto: OCc1csc(S)n1; 1.358
- tert-butyl: CC(C)(C)c1nc(CO)cs1; 1.359
- aminomethyl: NCc1nc(CO)cs1; 1.359
- hydroxymethyl: OCc1csc(CO)n1; 1.359
- methyl: Cc1nc(CO)cs1; 1.359
- acetoxy: CC(=O)Oc1nc(CO)cs1; 1.360
- cyclopropyl: OCc1csc(C2CC2)n1; 1.360
- benzyl: OCc1csc(Cc2ccccc2)n1; 1.360
- chloro: OCc1csc(Cl)n1; 1.360
- bromo: OCc1csc(Br)n1; 1.361
- isopropyl: CC(C)c1nc(CO)cs1; 1.361
- ethyl: CCc1nc(CO)cs1; 1.361
- vinyl: C=Cc1nc(CO)cs1; 1.361
- phenyl: OCc1csc(-c2ccccc2)n1; 1.362
- H: OCc1cscn1; 1.363
- ethynyl: C#Cc1nc(CO)cs1; 1.364
- trifluoromethyl: OCc1csc(C(F)(F)F)n1; 1.365
- carbamoyl: NC(=O)c1nc(CO)cs1; 1.366
- cyano: N#Cc1nc(CO)cs1; 1.366
- carboxy: O=C(O)c1nc(CO)cs1; 1.367
- nitro: O=[N+]([O-])c1nc(CO)cs1; 1.367
- methylsulfonyl: CS(=O)(=O)c1nc(CO)cs1; 1.367
- methoxycarbonyl: COC(=O)c1nc(CO)cs1; 1.368
- acetyl: CC(=O)c1nc(CO)cs1; 1.368
- formyl: O=Cc1nc(CO)cs1; 1.368